**Vibrations (calculated, gas phase, harmonic)**

**CP(C)CCCCO, C6H15OP**

Vibrational wavenumbers, cm⁻¹: 39, 79, 106, 157, 187, 195, 211, 229, 268, 301, 330, 366, 411, 502, 655, 707, 735, 761, 814, 824, 863, 904, 912, 962, 966, 976, 1055, 1098, 1132, 1161, 1190, 1273, 1299, 1315, 1324, 1336, 1378, 1387, 1405, 1440, 1457, 1467, 1470, 1477, 1481, 1483, 1499, 1525, 3007, 3013, 3020, 3022, 3025, 3026, 3058, 3063, 3077, 3095, 3110, 3113, 3125, 3128, 3781
Zero-point energy: 537.0 kJ/mol
Entropy at 298.15 K (vibrations below 60 cm^-1 counted as 60): 428.7 J/(mol K)
Rotational constants (GHz): 2.587, 1.014, 0.874

**CP(C)CCCCl, C5H12ClP**

Vibrational wavenumbers, cm⁻¹: 36, 66, 113, 162, 194, 211, 239, 265, 285, 312, 427, 681, 682, 727, 734, 753, 827, 867, 886, 903, 964, 982, 1038, 1084, 1145, 1201, 1268, 1302, 1316, 1331, 1345, 1389, 1462, 1468, 1472, 1477, 1482, 1487, 1493, 3018, 3023, 3026, 3031, 3067, 3082, 3092, 3113, 3113, 3126, 3127, 3149
Zero-point energy: 424.9 kJ/mol
Entropy at 298.15 K (vibrations below 60 cm^-1 counted as 60): 414.2 J/(mol K)
Rotational constants (GHz): 3.403, 0.692, 0.688

**CP(C)CCCN, C5H14NP**

Vibrational wavenumbers, cm⁻¹: 56, 71, 108, 144, 193, 209, 234, 247, 266, 292, 320, 446, 682, 723, 732, 750, 790, 827, 859, 880, 909, 964, 994, 1050, 1070, 1088, 1112, 1222, 1277, 1314, 1326, 1335, 1341, 1394, 1401, 1460, 1468, 1471, 1477, 1482, 1491, 1510, 1664, 3003, 3017, 3021, 3023, 3037, 3048, 3064, 3087, 3110, 3110, 3126, 3126, 3497, 3582
Zero-point energy: 493.5 kJ/mol
Entropy at 298.15 K (vibrations below 60 cm^-1 counted as 60): 417.2 J/(mol K)
Rotational constants (GHz): 4.937, 0.831, 0.769

**CP(C)CC[S@](C)=O, C5H13OPS**

Vibrational wavenumbers, cm⁻¹: 38, 55, 97, 120, 190, 200, 208, 210, 225, 268, 289, 332, 375, 388, 674, 698, 702, 726, 740, 758, 825, 860, 903, 946, 954, 965, 980, 1065, 1103, 1126, 1202, 1299, 1308, 1318, 1332, 1335, 1446, 1456, 1464, 1468, 1474, 1475, 1477, 1483, 3024, 3027, 3028, 3036, 3042, 3081, 3104, 3115, 3116, 3126, 3128, 3147, 3159
Zero-point energy: 458.7 kJ/mol
Entropy at 298.15 K (vibrations below 60 cm^-1 counted as 60): 445.8 J/(mol K)
Rotational constants (GHz): 3.131, 0.589, 0.571